Vibrations, calculated (gas phase, harmonic)

**C#C[C@H]1C(=O)OC[C@H]1C=O, C7H6O3**

Frequencies (harmonic, cm-1): 65, 76, 124, 166, 182, 202, 328, 382, 417, 536, 596, 665, 670, 691, 702, 726, 848, 890, 912, 973, 1070, 1075, 1093, 1138, 1194, 1221, 1252, 1284, 1334, 1349, 1410, 1424, 1528, 1778, 1860, 2180, 2955, 3046, 3090, 3113, 3164, 3461
Zero-point energy: 306 kJ/mol
Entropy at 298.15 K (vibrations below 60 cm^-1 counted as 60): 398.2 J/(mol K)
Rotational constants (GHz): 2.087, 1.190, 0.880

**C#C[C@H]1C(=O)OC[C@H]1CCO, C8H10O3**

Frequencies (harmonic, cm-1): 46, 71, 118, 133, 150, 200, 227, 255, 292, 374, 393, 438, 487, 538, 654, 660, 684, 700, 724, 846, 869, 895, 948, 972, 992, 1063, 1088, 1104, 1133, 1150, 1197, 1218, 1225, 1254, 1256, 1308, 1317, 1344, 1367, 1399, 1423, 1460, 1481, 1522, 1530, 1852, 2176, 3005, 3037, 3042, 3056, 3073, 3100, 3103, 3179, 3463, 3859
Zero-point energy: 445 kJ/mol
Entropy at 298.15 K (vibrations below 60 cm^-1 counted as 60): 431.2 J/(mol K)
Rotational constants (GHz): 1.800, 0.772, 0.617